Calculated geometry (gas phase, Å, at the energy minimum)

19
C4H10O3S2
C 0.4825 0.1441 2.1744
H -1.1879 0.9309 -2.7142
C -0.6488 -0.0064 -0.1060
H 1.7412 -0.4866 -0.6949
O 0.6600 -1.0697 -2.1321
O 1.5330 -0.3869 2.9281
H -0.4748 1.0186 -0.4305
S -0.7179 -1.0848 -1.5536
H 1.4515 2.0600 1.2114
H -1.6115 -0.0786 0.4040
H -1.8500 -0.5116 -3.5342
H -0.4407 -0.1209 2.6877
S 0.4734 1.9687 2.1216
H 0.4181 -1.5618 0.9332
C -1.7167 -0.0103 -2.5793
H 2.3254 -0.3158 2.3844
O 1.7495 -0.1550 0.2181
H -2.6817 0.1431 -2.0988
C 0.4955 -0.4772 0.7809
SMILES: C[S@@](=O)C[C@@H](O)[C@@H](O)S